## Bond strengths of CNCSC, calculated (isolated molecules, 298.15 K, ±0.4 kcal/mol)

{"bond": "C-N", "radicals_formed": "methyl radical ([CH3]) + CSC[NH]", "bond_dissociation_enthalpy_kcal_per_mol": 82.2}
{"bond": "C-N", "radicals_formed": "C[NH] + [CH2]SC", "bond_dissociation_enthalpy_kcal_per_mol": 76.4}
{"bond": "C-S", "radicals_formed": "[CH2]NC + C[S]", "bond_dissociation_enthalpy_kcal_per_mol": 66.7}
{"bond": "C-S", "radicals_formed": "CNC[S] + methyl radical ([CH3])", "bond_dissociation_enthalpy_kcal_per_mol": 73.1}
{"bond": "C-H", "radicals_formed": "[CH2]NCSC + hydrogen atom ([H])", "bond_dissociation_enthalpy_kcal_per_mol": 93.4}
{"bond": "N-H", "radicals_formed": "C[N]CSC + hydrogen atom ([H])", "bond_dissociation_enthalpy_kcal_per_mol": 95.1}
{"bond": "C-H", "radicals_formed": "CN[CH]SC + hydrogen atom ([H])", "bond_dissociation_enthalpy_kcal_per_mol": 89.3}
{"bond": "C-H", "radicals_formed": "[CH2]SCNC + hydrogen atom ([H])", "bond_dissociation_enthalpy_kcal_per_mol": 93.1}